**Conformers (calculated, isolated molecules, atoms numbered as in the SMILES, hydrogens last, machine-learned potential, ±0.1 kcal/mol)**

**CN(C)/C=C/CN(C)C**

conformer	shape	relative energy (kcal/mol)
1	C1-N2-C4-C5 9°; C4-C5-C6-N7 124°; C5-C6-N7-C8 -67°	0.00
2	C1-N2-C4-C5 8°; C4-C5-C6-N7 -107°; C5-C6-N7-C8 62°	1.14
3	C1-N2-C4-C5 7°; C4-C5-C6-N7 -102°; C5-C6-N7-C8 -61°	1.49
4	C1-N2-C4-C5 146°; C4-C5-C6-N7 -18°; C5-C6-N7-C8 -75°	1.52
5	C1-N2-C4-C5 8°; C4-C5-C6-N7 8°; C5-C6-N7-C8 64°	5.37

**C=C[C@H]1C[C@H]1NC(C)=O**

conformer	shape	relative energy (kcal/mol)
1	C1-C2-C3-C4 153°; C4-C5-N6-C7 -78°; C5-N6-C7-C8 -174°	0.00
2	C1-C2-C3-C4 144°; C4-C5-N6-C7 152°; C5-N6-C7-C8 -7°	0.17
3	C1-C2-C3-C4 5°; C4-C5-N6-C7 -96°; C5-N6-C7-C8 179°	0.62
4	C1-C2-C3-C4 151°; C4-C5-N6-C7 -78°; C5-N6-C7-C8 9°	0.78
5	C1-C2-C3-C4 -8°; C4-C5-N6-C7 -76°; C5-N6-C7-C8 -3°	1.88

**C=C[C@H]1CC[C@H]([N+](=O)[O-])C1**

conformer	shape	relative energy (kcal/mol)
1	C1-C2-C3-C4 122°; C5-C6-N7-O8 112°	0.00
2	C1-C2-C3-C4 -114°; C5-C6-N7-O8 -52°	0.63
3	C1-C2-C3-C4 -123°; C5-C6-N7-O8 -64°	0.73
4	C1-C2-C3-C4 8°; C5-C6-N7-O8 -52°	1.19

**C#Cc1cnc(N/C(=N/O)c2nncc(C)n2)nc1CCO**

conformer	shape	relative energy (kcal/mol)
1	N5-C6-N7-C8 177°; C6-N7-C8-N9 -129°; C8-N9-O10-H26 -15°; N7-C8-C11-N12 18°; N18-C19-C20-C21 -37°; hydrogen bond O10-H···N17 1.78 Å; hydrogen bond O22-H···N18 2.00 Å	0.00
2	N5-C6-N7-C8 176°; C6-N7-C8-N9 155°; C8-N9-O10-H26 180°; N7-C8-C11-N12 -60°; N18-C19-C20-C21 -59°; hydrogen bond O22-H···N18 2.16 Å	0.18
3	N5-C6-N7-C8 171°; C6-N7-C8-N9 -121°; C8-N9-O10-H26 -14°; N7-C8-C11-N12 17°; N18-C19-C20-C21 10°; hydrogen bond O10-H···N17 1.78 Å; hydrogen bond O22-H···N18 2.06 Å	1.10
4	N5-C6-N7-C8 174°; C6-N7-C8-N9 -11°; C8-N9-O10-H26 -2°; N7-C8-C11-N12 4°; N18-C19-C20-C21 -11°; hydrogen bond O10-H···N17 1.75 Å; hydrogen bond O22-H···N9 2.24 Å; hydrogen bond O22-H···N18 2.20 Å	2.19
5	N5-C6-N7-C8 178°; C6-N7-C8-N9 -2°; C8-N9-O10-H26 -178°; N7-C8-C11-N12 -4°; N18-C19-C20-C21 -26°; hydrogen bond N7-H···N12 2.04 Å; hydrogen bond O22-H···N9 2.12 Å; hydrogen bond O22-H···N18 2.03 Å	2.86

**C=CO[C@H](/C=C/CCO)CCl**

conformer	shape	relative energy (kcal/mol)
1	C1-C2-O3-C4 2°; C2-O3-C4-C5 -80°; O3-C4-C5-C6 130°; C5-C6-C7-C8 -111°; C6-C7-C8-O9 64°	0.00
2	C1-C2-O3-C4 10°; C2-O3-C4-C5 -82°; O3-C4-C5-C6 -6°; C5-C6-C7-C8 -112°; C6-C7-C8-O9 67°	0.61
3	C1-C2-O3-C4 6°; C2-O3-C4-C5 -82°; O3-C4-C5-C6 -8°; C5-C6-C7-C8 -115°; C6-C7-C8-O9 -175°	0.81
4	C1-C2-O3-C4 2°; C2-O3-C4-C5 -79°; O3-C4-C5-C6 133°; C5-C6-C7-C8 -117°; C6-C7-C8-O9 -176°	0.87
5	C1-C2-O3-C4 5°; C2-O3-C4-C5 -82°; O3-C4-C5-C6 -8°; C5-C6-C7-C8 -14°; C6-C7-C8-O9 -66°	0.92

**C=CO[C@H](/C=C\CCO)CCl**

conformer	shape	relative energy (kcal/mol)
1	C1-C2-O3-C4 1°; C2-O3-C4-C5 -160°; O3-C4-C5-C6 128°; C5-C6-C7-C8 -93°; C6-C7-C8-O9 64°	0.00
2	C1-C2-O3-C4 -1°; C2-O3-C4-C5 -155°; O3-C4-C5-C6 -50°; C5-C6-C7-C8 -113°; C6-C7-C8-O9 64°	1.56
3	C1-C2-O3-C4 176°; C2-O3-C4-C5 -156°; O3-C4-C5-C6 60°; C5-C6-C7-C8 -110°; C6-C7-C8-O9 59°	1.70
4	C1-C2-O3-C4 2°; C2-O3-C4-C5 -78°; O3-C4-C5-C6 137°; C5-C6-C7-C8 117°; C6-C7-C8-O9 179°	1.93
5	C1-C2-O3-C4 -1°; C2-O3-C4-C5 -158°; O3-C4-C5-C6 135°; C5-C6-C7-C8 -106°; C6-C7-C8-O9 -179°	1.98